# Molecules heated until they break, 1.5 ps at each temperature, calculated

SMILES	first breaks at (K)	bonds broken	pieces
[SiH3]OOONNC1CCC1NNOOO[SiH3]	1000	2 O–O	C4H10N4O2 and 2 SiH3O2
C=CC12CC(/N=N/C34CC(C5CCCC(C67CC(/N=N/C89CC(C=C)(C8)C9)(C6)C7)C5)(C3)C4)(C1)C2	3200	3 C–C and 2 C–N	C23H31N2, C7H9 and N2 (nitrogen)
FC(F)(F)NNC(F)(F)[SiH2]C(F)(F)NNC(F)(F)F	2500	2 C–F and 2 C–Si	2 C2H2F4N2 and SiH2F2
CC(C)(C)[SiH](C(C)(C)C)C(C)(C)C	3200	C–Si	C8H19Si and C4H9

---

| SMILES | first breaks at (K) | bonds broken | pieces |
| --- | --- | --- | --- |
| CO[SiH2][SiH](OC)OC | 4000 | 3 C–O and 2 Si–H | CH4O3Si2, 2 CH3 and H2 (hydrogen) |
| CC(C)(C)C(F)(F)C1CC(NOc2ccc(C#N)cc2)CC(C(=O)NNC2CC2)C1 | 2500 | N–O | C15H26F2N3O and C7H4NO |
| [N-]=[N+]=NOOO[SiH]1O[SiH](SSO)O[SiH](C2CCCCC2)O1 | 1000 | N=N and O–O | C6H15O6S2Si3, N2 and NO |
| C1C2CC3CC1CC(OC(OC14CC5CC(CC(C5)C1)C4)(OC14CC5CC(CC(C5)C1)C4)OC14CC5CC(CC(C5)C1)C4)(C2)C3 | 3200 | 5 C–C and 4 C–O | 2 C10H15O, 2 C10H15 and CO2 (carbon dioxide) |
| CC(C)(C)NNNCNc1ccc(-c2ccccc2)cc1 | 2500 | N–N | C13H13N2 and C4H11N2 |
| N[SiH2]C[SiH2]C1CC12CC2CO | none up to 4000 | none | C7H17NOSi2 |
| N#Cc1cc2ccc3c(C#N)cc(C#N)c4ccc(c1C#N)c2c34 | none up to 4000 | none | C20H6N4 |
| [SiH3]C12CC3([SiH3])CC([SiH3])(C1)CC([SiH3])(C2)C3 | 4000 | 3 C–C, 3 C–H, 2 C–Si and 3 Si–H | C10H17Si2, H3Si, 2 H2 and Si |